Electron affinities of radicals (computed, isolated molecules, 298.15 K, ±0.02 eV)

radical: anion | electron affinity (eV)
CN(C)C=CCC[NH]: CN(C)C=CCC[NH-] | 0.741